## Conformers, computed (gas phase, atoms numbered as in the SMILES, hydrogens last, from a machine-learned potential, ±0.1 kcal/mol)

### FC(F)[C@H]1C[C@H]2NNC[C@H]21

conformer,shape,ΔE (kcal/mol)
1,F1-C2-C4-C5 -171°,0.00
2,F1-C2-C4-C5 -171°,0.83
3,F1-C2-C4-C5 -174°,1.56
4,F1-C2-C4-C5 -44°,4.35

### FC(F)[C@H]1C[C@@H]2NNC[C@H]21

conformer,shape,ΔE (kcal/mol)
1,F1-C2-C4-C5 -171°,0.00
2,F1-C2-C4-C5 -53°,0.86
3,F1-C2-C4-C5 74°,5.45
4,F1-C2-C4-C5 -170°,5.66
5,F1-C2-C4-C5 69°,6.70

### Cc1nnncc1OCC(N)=O

conformer,shape,ΔE (kcal/mol)
1,C6-C7-O8-C9 0°; C7-O8-C9-C10 180°; O8-C9-C10-N11 0°; C9-C10-N11-H19 -179°,0.00
2,C6-C7-O8-C9 -5°; C7-O8-C9-C10 76°; O8-C9-C10-N11 22°; C9-C10-N11-H19 179°,0.34

### CCCC(=O)NCCN

conformer,shape,ΔE (kcal/mol)
1,C1-C2-C3-C4 -65°; C2-C3-C4-O5 -52°; C3-C4-N6-C7 -176°; C4-N6-C7-C8 129°; N6-C7-C8-N9 58°,0.00
2,C1-C2-C3-C4 -67°; C2-C3-C4-O5 -40°; C3-C4-N6-C7 175°; C4-N6-C7-C8 -140°; N6-C7-C8-N9 -57°,0.01
3,C1-C2-C3-C4 176°; C2-C3-C4-O5 -50°; C3-C4-N6-C7 -180°; C4-N6-C7-C8 -152°; N6-C7-C8-N9 -56°,0.43
4,C1-C2-C3-C4 -175°; C2-C3-C4-O5 48°; C3-C4-N6-C7 -178°; C4-N6-C7-C8 146°; N6-C7-C8-N9 57°,0.44
5,C1-C2-C3-C4 -65°; C2-C3-C4-O5 -47°; C3-C4-N6-C7 179°; C4-N6-C7-C8 -84°; N6-C7-C8-N9 -60°,0.93

### C=CO[C@H](N)/C=C\OC(F)(F)F

conformer,shape,ΔE (kcal/mol)
1,C1-C2-O3-C4 -1°; C2-O3-C4-N5 -161°; O3-C4-N5-H17 -61°; O3-C4-C6-C7 -125°; C6-C7-O8-C9 167°,0.00
2,C1-C2-O3-C4 -1°; C2-O3-C4-N5 -161°; O3-C4-N5-H17 -61°; O3-C4-C6-C7 -126°; C6-C7-O8-C9 -171°,0.03
3,C1-C2-O3-C4 -2°; C2-O3-C4-N5 -75°; O3-C4-N5-H17 58°; O3-C4-C6-C7 -128°; C6-C7-O8-C9 -177°,0.56
4,C1-C2-O3-C4 -167°; C2-O3-C4-N5 -166°; O3-C4-N5-H17 -60°; O3-C4-C6-C7 -107°; C6-C7-O8-C9 -167°,1.08
5,C1-C2-O3-C4 157°; C2-O3-C4-N5 -74°; O3-C4-N5-H17 -57°; O3-C4-C6-C7 -117°; C6-C7-O8-C9 -176°,1.80

### COC(=O)C[Si](C)(C)[C@H](C)[C@H]1SC[C@H]1NC(=O)c1ccccc1

conformer,shape,ΔE (kcal/mol)
1,C1-O2-C3-O4 0°; O2-C3-C5-Si6 -103°; C3-C5-Si6-C7 -72°; C5-Si6-C9-C10 -163°; Si6-C9-C11-S12 -179°,0.00
2,C1-O2-C3-O4 0°; O2-C3-C5-Si6 155°; C3-C5-Si6-C7 75°; C5-Si6-C9-C10 -81°; Si6-C9-C11-S12 180°; hydrogen bond N15-H···O4 2.17 Å,0.30
3,C1-O2-C3-O4 0°; O2-C3-C5-Si6 87°; C3-C5-Si6-C7 165°; C5-Si6-C9-C10 -88°; Si6-C9-C11-S12 74°,1.40
4,C1-O2-C3-O4 -1°; O2-C3-C5-Si6 69°; C3-C5-Si6-C7 174°; C5-Si6-C9-C10 26°; Si6-C9-C11-S12 75°,1.66